Electron affinities of radicals, computed (isolated molecules, 298.15 K, machine-learned potential, ±2 kJ/mol)

radical	anion	electron affinity (kJ/mol)
N#Cc1c[nH]c2cc([O])ccc12	N#Cc1c[nH]c2cc([O-])ccc12	244
N#CC1=C[N]c2cc(O)ccc21	N#Cc1c[n-]c2cc(O)ccc12	302